Conformers (calculated, gas phase, atoms numbered as in the SMILES, hydrogens last, ±0.1 kcal/mol)

C1CC[C@@H]2C[C@H]3CCCC[C@@]23CSC1

| conformer | shape | ΔE (kcal/mol) |
| --- | --- | --- |
| 1 | C5 on C6 axial; C12 on C11 axial; C4 on C11 axial | 0.00 |
| 2 | C5 on C6 axial; C12 on C11 axial; C4 on C11 axial | 0.67 |
| 3 | differs in other angles | 2.47 |
| 4 | differs in other angles | 5.16 |
| 5 | differs in other angles | 5.61 |

O=C(O)BC[N+](=O)[O-]

| conformer | shape | ΔE (kcal/mol) |
| --- | --- | --- |
| 1 | O1-C2-O3-H9 -3°; O1-C2-B4-C5 76°; C2-B4-C5-N6 2°; B4-C5-N6-O7 -127° | 0.00 |
| 2 | O1-C2-O3-H9 1°; O1-C2-B4-C5 -99°; C2-B4-C5-N6 -20°; B4-C5-N6-O7 -116° | 0.47 |
| 3 | O1-C2-O3-H9 0°; O1-C2-B4-C5 0°; C2-B4-C5-N6 179°; B4-C5-N6-O7 90° | 2.11 |
| 4 | O1-C2-O3-H9 0°; O1-C2-B4-C5 180°; C2-B4-C5-N6 -180°; B4-C5-N6-O7 -90° | 2.64 |
| 5 | O1-C2-O3-H9 180°; O1-C2-B4-C5 0°; C2-B4-C5-N6 180°; B4-C5-N6-O7 90° | 6.28 |

O=C(C[C@@H]1C[C@@H](Cc2ccncn2)CCN1)c1nccs1

| conformer | shape | ΔE (kcal/mol) |
| --- | --- | --- |
| 1 | O1-C2-C3-C4 -38°; C2-C3-C4-C5 -69°; C5-C6-C7-C8 -62°; C6-C7-C8-C9 102°; O1-C2-C17-N18 177°; C3 on C4 equatorial; C7 on C6 axial | 0.00 |
| 2 | O1-C2-C3-C4 -15°; C2-C3-C4-C5 -68°; C5-C6-C7-C8 -64°; C6-C7-C8-C9 114°; O1-C2-C17-N18 179°; C3 on C4 axial; C7 on C6 equatorial | 0.95 |
| 3 | O1-C2-C3-C4 79°; C2-C3-C4-C5 180°; C5-C6-C7-C8 -174°; C6-C7-C8-C9 83°; O1-C2-C17-N18 179°; C3 on C4 equatorial; C7 on C6 axial | 0.95 |
| 4 | O1-C2-C3-C4 -114°; C2-C3-C4-C5 165°; C5-C6-C7-C8 -176°; C6-C7-C8-C9 75°; O1-C2-C17-N18 -171°; C3 on C4 axial; C7 on C6 equatorial | 1.14 |
| 5 | O1-C2-C3-C4 14°; C2-C3-C4-C5 64°; C5-C6-C7-C8 -62°; C6-C7-C8-C9 110°; O1-C2-C17-N18 -178°; C3 on C4 equatorial; C7 on C6 axial; hydrogen bond N16-H···O1 2.23 Å | 1.25 |

O=C(C[C@@H]1C[C@H](Cc2ccncn2)CCN1)c1nccs1

| conformer | shape | ΔE (kcal/mol) |
| --- | --- | --- |
| 1 | O1-C2-C3-C4 81°; C2-C3-C4-C5 178°; C5-C6-C7-C8 61°; C6-C7-C8-C9 -116°; O1-C2-C17-N18 178°; C3 on C4 equatorial; C7 on C6 equatorial | 0.00 |
| 2 | O1-C2-C3-C4 -113°; C2-C3-C4-C5 171°; C5-C6-C7-C8 175°; C6-C7-C8-C9 120°; O1-C2-C17-N18 -171°; C3 on C4 equatorial; C7 on C6 equatorial | 0.29 |
| 3 | O1-C2-C3-C4 79°; C2-C3-C4-C5 180°; C5-C6-C7-C8 175°; C6-C7-C8-C9 -76°; O1-C2-C17-N18 178°; C3 on C4 equatorial; C7 on C6 equatorial | 0.42 |
| 4 | O1-C2-C3-C4 111°; C2-C3-C4-C5 -47°; C5-C6-C7-C8 62°; C6-C7-C8-C9 -106°; O1-C2-C17-N18 175°; C3 on C4 equatorial; C7 on C6 equatorial | 0.64 |
| 5 | O1-C2-C3-C4 -10°; C2-C3-C4-C5 -70°; C5-C6-C7-C8 174°; C6-C7-C8-C9 -78°; O1-C2-C17-N18 179°; C3 on C4 equatorial; C7 on C6 equatorial | 0.75 |

CC(=O)OCOCOc1ccccc1

| conformer | shape | ΔE (kcal/mol) |
| --- | --- | --- |
| 1 | C1-C2-O4-C5 172°; C2-O4-C5-O6 -75°; O4-C5-O6-C7 -82°; C5-O6-C7-O8 57°; O6-C7-O8-C9 65° | 0.00 |
| 2 | C1-C2-O4-C5 178°; C2-O4-C5-O6 -77°; O4-C5-O6-C7 120°; C5-O6-C7-O8 70°; O6-C7-O8-C9 74° | 0.96 |
| 3 | C1-C2-O4-C5 -174°; C2-O4-C5-O6 86°; O4-C5-O6-C7 70°; C5-O6-C7-O8 65°; O6-C7-O8-C9 73° | 1.02 |
| 4 | C1-C2-O4-C5 179°; C2-O4-C5-O6 178°; O4-C5-O6-C7 70°; C5-O6-C7-O8 62°; O6-C7-O8-C9 74° | 1.77 |
| 5 | C1-C2-O4-C5 -178°; C2-O4-C5-O6 176°; O4-C5-O6-C7 -89°; C5-O6-C7-O8 57°; O6-C7-O8-C9 71° | 2.40 |

CC(C)=CC1CCC1

| conformer | shape | ΔE (kcal/mol) |
| --- | --- | --- |
| 1 | C2-C4-C5-C6 128° | 0.00 |
| 2 | C2-C4-C5-C6 -178° | 1.82 |
| 3 | C2-C4-C5-C6 55° | 3.09 |